Electron affinities of radicals, computed (isolated molecules, 298.15 K, machine-learned potential, ±2 kJ/mol):

radical: anion; electron affinity (kJ/mol)
- C=Cc1cccc([N]CC(=O)OC)c1: C=Cc1cccc([N-]CC(=O)OC)c1; 195.1
- C=Cc1cccc(N[CH]C(=O)OC)c1: C=Cc1cccc(N[CH-]C(=O)OC)c1; 136.0
- C=Cc1cccc([N]CC(C)C)c1: C=Cc1cccc([N-]CC(C)C)c1; 176.4